# Electron affinities of radicals (computed, gas phase, 298.15 K, ±3 kJ/mol)

radical: anion | electron affinity (kJ/mol)
- CC(C)(C)COC(=O)c1cccc(C([NH])=O)c1: CC(C)(C)COC(=O)c1cccc(C([NH-])=O)c1 | 315